# Heart of single atoms of Cl, Na and O, Na6Cl6O7, calculated

Start (Å):
O -0.05 2.32 -0.01
Cl 2.93 5.55 -0.00
O 5.20 5.34 0.07
Na 6.89 3.98 -0.01
Cl 7.45 1.80 0.00
O 6.81 -0.43 0.15
Na 5.42 -2.16 0.03
Cl 3.63 -3.65 0.10
O 2.11 -5.26 -0.09
Na 0.48 -6.87 -0.03
Cl -1.96 -5.22 -0.05
O -3.71 -3.71 -0.06
Na -5.36 -2.15 -0.03
Cl -6.81 -0.33 -0.07
O -7.41 1.92 0.05
Na -6.89 3.89 0.02
Cl -5.38 5.40 -0.04
O -2.91 5.47 -0.10
Na -1.03 4.36 0.00

Relaxed: Na6Cl6O7
Energy released: 306 kcal/mol, ±2%

Heated to 2200 K, 1.5 ps at each temperature: Na6Cl6O5 and 2 O

* * *

# House of single atoms of C, C16

Start (Å):
C (-2.72, 0.14, 0.06); C (-1.49, 0.10, 0.03); C (-0.17, 0.02, 0.03); C (1.13, -0.12, 0.01); C (2.39, 0.02, -0.04); C (2.79, 1.06, 0.06); C (2.83, 2.31, -0.05); C (2.81, 3.58, 0.11); C (1.96, 4.48, 0.00); C (1.08, 5.37, 0.06); C (0.07, 6.38, 0.06); C (-0.67, 5.73, -0.04); C (-1.69, 4.74, 0.07); C (-2.69, 3.88, -0.03); C (-2.71, 2.65, -0.03); C (-2.86, 1.27, 0.01)

Relaxed: C16
Energy released: 15.2 eV, ±2%